# Electron affinities of radicals (computed, isolated molecules, 298.15 K, machine-learned potential, ±1.9 kJ/mol)

{"radical": "CCc1cscc1[NH]", "anion": "CCc1cscc1[NH-]", "electron_affinity_kj_per_mol": 138}